## Enthalpies of isomers (calculated, isolated molecules, 298.15 K, ±0.2 kcal/mol)

### C7H10N2

isomer,relative enthalpy (kcal/mol)
C=CC/C=N/CCC#N,0.0
C=CC/C=N\CCC#N,3.3

### C7H15N3

isomer,relative enthalpy (kcal/mol)
C1CN[C@H]2CNCN[C@H]2C1,0.0
C1CN[C@H]2CNCN[C@@H]2C1,0.5

### C13H23NOS

isomer,relative enthalpy (kcal/mol)
CC(C)(C)CC[C@H]1O[C@](C)(C#N)CCCS1,0.0
CC(C)(C)CC[C@H]1O[C@@](C)(C#N)CCCS1,1.6

### C13H20BrN5O3S2

isomer,relative enthalpy (kcal/mol)
CCC[C@](C)(c1nc(O)ns1)[C@@H]([C@@H](C)Br)S(=O)(=O)Nc1cn[nH]c1,0.0
CCC[C@](C)(c1nc(O)ns1)[C@H]([C@@H](C)Br)S(=O)(=O)Nc1cn[nH]c1,0.2
CCC[C@](C)(c1nc(O)ns1)[C@H]([C@H](C)Br)S(=O)(=O)Nc1cn[nH]c1,1.5
CCC[C@](C)(c1nc(O)ns1)[C@@H]([C@H](C)Br)S(=O)(=O)Nc1cn[nH]c1,2.5